**Bond strengths of O=C1OCC(c2ccc(Cl)cc2)C1F (computed, isolated molecules, 298.15 K, machine-learned potential, ±0.03 eV)**

| bond | radicals formed | bond dissociation enthalpy (eV) |
| --- | --- | --- |
| C-H | O=C1OCC(c2c[c]c(Cl)cc2)C1F + hydrogen atom ([H]) | 4.975 |
| C-H | O=C1OCC(c2[c]cc(Cl)cc2)C1F + hydrogen atom ([H]) | 4.861 |
| C-F | O=C1[CH]C(c2ccc(Cl)cc2)CO1 + fluorine atom ([F]) | 4.490 |
| C-C | O=C1OC[CH]C1F + Clc1cc[c]cc1 | 4.438 |
| C-H | O=C1O[CH]C(c2ccc(Cl)cc2)C1F + hydrogen atom ([H]) | 4.219 |
| C-Cl | O=C1OCC(c2cc[c]cc2)C1F + chlorine atom ([Cl]) | 4.202 |
| C-H | O=C1OCC(c2ccc(Cl)cc2)[C]1F + hydrogen atom ([H]) | 4.063 |
| C-H | O=C1OC[C](c2ccc(Cl)cc2)C1F + hydrogen atom ([H]) | 3.755 |